Weakest bonds, computed (isolated molecules, 298.15 K, from a machine-learned potential, ±1.9 kJ/mol)

| molecule | weakest bond | bond dissociation enthalpy (kJ/mol) |
| --- | --- | --- |
| CC(CN)OO | O-O | 192 |
| CC1COC(N[N+](=O)[O-])C1 | N-N | 209 |